# Calculated electron affinities of radicals (gas phase, 298.15 K, machine-learned potential, ±0.6 kcal/mol)

radical: anion; electron affinity (kcal/mol)
- [CH2]C(=O)NCOC(=O)OCC(=C)C: C=C(C)COC(=O)OCNC([CH2-])=O; 43.8
- C=C(C)COC(=O)O[CH]S(C)(=O)=O: C=C(C)COC(=O)O[CH-]S(C)(=O)=O; 52.9
- [CH2]S(=O)(=O)COC(=O)OCC(=C)C: C=C(C)COC(=O)OCS([CH2-])(=O)=O; 60.1
- C=C(C)COC(=O)OC[N]C(C)=O: C=C(C)COC(=O)OC[N-]C(C)=O; 73.3